Computed deprotonation enthalpies of NC(=O)c1ccoc1 (gas phase, 298.15 K, from a machine-learned potential, ±1.9 kJ/mol)

ion formed: atom; deprotonation enthalpy (kJ/mol)
- [NH-]C(=O)c1ccoc1: N; 1484.3